Geometry, computed (gas phase, Å, at the energy minimum)

22
C6H12N2O2
H 0.52 1.75 1.56
H 0.72 2.98 -0.44
H 0.05 -0.00 -2.08
H -1.83 -1.36 0.91
H 0.19 -0.60 2.10
C 0.30 -0.96 1.07
N -0.20 2.59 -0.28
O 2.42 1.40 -0.04
H -1.38 0.37 -1.14
C -0.88 -1.80 0.58
H -1.65 -2.02 -1.46
N 1.82 0.38 -0.35
H 0.08 -2.30 -1.27
H -0.84 -2.82 0.96
C -0.11 1.52 0.70
H -0.78 3.34 0.08
O 2.31 -0.54 -0.98
C 0.37 0.22 0.08
C -0.76 -1.70 -0.93
H -1.11 1.31 1.08
C -0.46 -0.21 -1.15
H 1.21 -1.54 1.01

Structure: NCC1([N+](=O)[O-])CCCC1

30
C13H12O4S
O 0.69 2.81 0.17
C -0.45 -0.66 0.69
C -1.31 -2.94 0.69
C -0.84 -3.13 2.01
C -0.25 0.60 0.08
C 0.05 -0.87 2.00
H 0.38 -0.67 -2.26
C 1.33 4.32 -1.51
H -0.67 0.82 -0.89
H 1.14 -0.01 3.65
O -2.33 -2.88 -1.95
C 1.21 2.88 -1.09
H 0.21 -2.25 3.65
H 0.37 -2.46 -2.40
C -1.12 -1.75 0.05
C 0.76 0.16 2.65
H 0.35 4.78 -1.49
C 0.48 1.56 0.73
H 1.54 2.16 2.50
C -0.19 -1.55 -2.56
H 1.75 4.36 -2.50
H -1.01 -4.07 2.51
S -1.69 -1.64 -1.62
H 1.96 4.85 -0.80
H -0.50 -1.47 -3.60
C 0.99 1.36 2.02
H -1.81 -3.74 0.16
O 1.52 1.93 -1.74
C -0.17 -2.12 2.64
O -2.39 -0.40 -1.80

Structure: CC(=O)Oc1ccc2cccc(S(C)(=O)=O)c2c1

25
C8H12N2O2S
H 0.14 -3.75 1.87
O -2.37 0.53 -1.50
C 0.14 0.98 -1.13
C -1.29 -2.29 1.69
H -0.76 -0.25 1.27
H -1.24 2.30 -0.16
H 0.72 -2.26 2.10
C -0.20 2.10 -0.38
H 3.49 1.38 -1.30
S -1.13 -0.15 -1.63
H 0.55 3.85 0.61
C 1.46 0.71 -1.47
N -1.12 -1.34 -0.52
C 2.13 2.70 -0.29
H 2.91 3.38 0.04
H -1.97 -3.04 1.30
H -2.45 -0.64 0.92
C -1.43 -1.02 0.87
H -0.30 -1.94 -0.59
C 0.80 2.97 0.04
H -1.57 -2.08 2.72
N 0.07 -2.80 1.54
H 1.69 -0.15 -2.07
C 2.46 1.58 -1.04
O -0.71 -0.75 -2.85

Structure: NCCNS(=O)(=O)c1ccccc1

26
C7H14O4S
O 1.87 2.26 -1.87
H -3.34 0.24 0.37
C 1.37 0.02 -0.62
H 0.51 1.68 1.49
O -1.24 -0.99 -0.66
H 0.70 -1.99 2.08
H 2.25 -1.64 1.32
C 0.04 0.80 -2.97
C 1.18 -1.70 1.15
H 0.45 0.40 2.71
C 0.65 -0.33 0.68
S 0.74 1.46 -1.50
C -0.83 -0.53 0.38
H -0.35 1.65 -3.52
O -1.62 -0.22 1.41
H -3.51 -0.16 2.10
H 1.33 -0.81 -1.32
O -0.32 2.05 -0.73
C 0.91 0.70 1.77
H -3.21 -1.45 0.89
H -0.76 0.11 -2.70
H 2.41 0.26 -0.41
H 1.98 0.79 1.93
H 0.98 -2.47 0.40
C -3.02 -0.42 1.17
H 0.82 0.31 -3.55

Structure: COC(=O)C(C)(C)CS(C)(=O)=O